Enthalpies of isomers, computed (gas phase, 298.15 K, machine-learned potential, ±1.3 kJ/mol)

**C9H15N5OS**

isomer: relative enthalpy (kJ/mol)
C1C[C@H]2CO[C@@H](Nc3nn[nH]n3)[C@@H]2CCS1: 0
C1C[C@H]2CO[C@H](Nc3nn[nH]n3)[C@H]2CCS1: 6
C1C[C@H]2CO[C@H](Nc3nn[nH]n3)[C@@H]2CCS1: 8
C1C[C@H]2CO[C@@H](Nc3nn[nH]n3)[C@H]2CCS1: 18

**C5H9BClFN2O3S**

NN[C@H]1S[C@]2(B(O)O)OC[C@@H]2[C@@]1(F)Cl: 0
NN[C@H]1S[C@@]2(B(O)O)OC[C@H]2[C@]1(F)Cl: 9
NN[C@H]1S[C@]2(B(O)O)OC[C@H]2[C@]1(F)Cl: 126
NN[C@H]1S[C@@]2(B(O)O)OC[C@@H]2[C@]1(F)Cl: 136

**C17H28ClN2OPS2**

COC[P@](C)[C@]1(NCc2ccc(N)c(C)c2)C[C@@H](SC)[C@@H](Cl)CS1: 0
COC[P@](C)[C@@]1(NCc2ccc(N)c(C)c2)C[C@@H](SC)[C@H](Cl)CS1: 5
COC[P@](C)[C@@]1(NCc2ccc(N)c(C)c2)C[C@H](SC)[C@H](Cl)CS1: 6

**C9H19N**

CC(C)[C@@H]1CC[C@@H](N)CC1: 0
CN(C)C1CCCCCC1: 89
CC(C)[C@H](N)CC1CCC1: 104